**Isomers of C9H9FOS (calculated, isolated molecules, 298.15 K, ±2 kJ/mol)**

| isomer | ΔH relative to the lowest isomer listed (kJ/mol) |
| --- | --- |
| CSCC(=O)c1cccc(F)c1 | 35 |
| C=C(F)CO/C=C\c1cccs1 | 188 |
| O=C[C@H](/C=C/c1cccs1)CF | 127 |
| C=C[C@H](S/C=C\F)c1ccco1 | 233 |
| CS[C@H]1O[C@@H]1c1ccc(F)cc1 | 142 |
| OCC(=S)Cc1ccc(F)cc1 | 80 |
| O[C@H](/C=C/S)c1ccc(F)cc1 | 95 |
| CSc1cc(F)ccc1C(C)=O | 42 |
| O=C[C@H](CS)c1ccc(F)cc1 | 52 |
| C=C(CO/C=C\F)c1cccs1 | 215 |
| O/C(=C\S)Cc1ccc(F)cc1 | 56 |
| CC(=O)SCc1ccc(F)cc1 | 0 |